## Effects of one substituent (calculated, gas phase, 298.15 K, machine-learned potential, ±0.5 kcal/mol)

### Bond dissociation enthalpy

substituent	molecule	product	bond dissociation enthalpy (kcal/mol)
mercapto	CC(C)(C)c1c[nH]c2cc(S)ccc12	CC(C)(C)C1=C[N]c2cc(S)ccc21 + [H]	89.1
acetamido	CC(=O)Nc1ccc2c(C(C)(C)C)c[nH]c2c1	CC(=O)Nc1ccc2c(c1)[N]C=C2C(C)(C)C + [H]	89.6
methylsulfonyl	CC(C)(C)c1c[nH]c2cc(S(C)(=O)=O)ccc12	CC(C)(C)C1=C[N]c2cc(S(C)(=O)=O)ccc21 + [H]	92.4
methyl	Cc1ccc2c(C(C)(C)C)c[nH]c2c1	Cc1ccc2c(c1)[N]C=C2C(C)(C)C + [H]	89.7
acetyl	CC(=O)c1ccc2c(C(C)(C)C)c[nH]c2c1	CC(=O)c1ccc2c(c1)[N]C=C2C(C)(C)C + [H]	91.4
carboxy	CC(C)(C)c1c[nH]c2cc(C(=O)O)ccc12	CC(C)(C)C1=C[N]c2cc(C(=O)O)ccc21 + [H]	91.7
chloro	CC(C)(C)c1c[nH]c2cc(Cl)ccc12	CC(C)(C)C1=C[N]c2cc(Cl)ccc21 + [H]	90.4
H	CC(C)(C)c1c[nH]c2ccccc12	CC(C)(C)C1=C[N]c2ccccc21 + [H]	90.3
ethynyl	C#Cc1ccc2c(C(C)(C)C)c[nH]c2c1	C#Cc1ccc2c(c1)[N]C=C2C(C)(C)C + [H]	90.3
acetoxy	CC(=O)Oc1ccc2c(C(C)(C)C)c[nH]c2c1	CC(=O)Oc1ccc2c(c1)[N]C=C2C(C)(C)C + [H]	90.1
hydroxy	CC(C)(C)c1c[nH]c2cc(O)ccc12	CC(C)(C)C1=C[N]c2cc(O)ccc21 + [H]	88.4
carbamoyl	CC(C)(C)c1c[nH]c2cc(C(N)=O)ccc12	CC(C)(C)C1=C[N]c2cc(C(N)=O)ccc21 + [H]	91.3
vinyl	C=Cc1ccc2c(C(C)(C)C)c[nH]c2c1	C=Cc1ccc2c(c1)[N]C=C2C(C)(C)C + [H]	89.0
tert-butyl	CC(C)(C)c1ccc2c(C(C)(C)C)c[nH]c2c1	CC(C)(C)C1=C[N]c2cc(C(C)(C)C)ccc21 + [H]	89.6
nitro	CC(C)(C)c1c[nH]c2cc([N+](=O)[O-])ccc12	CC(C)(C)C1=C[N]c2cc([N+](=O)[O-])ccc21 + [H]	92.5
bromo	CC(C)(C)c1c[nH]c2cc(Br)ccc12	CC(C)(C)C1=C[N]c2cc(Br)ccc21 + [H]	90.5
isopropyl	CC(C)c1ccc2c(C(C)(C)C)c[nH]c2c1	CC(C)c1ccc2c(c1)[N]C=C2C(C)(C)C + [H]	89.5
aminomethyl	CC(C)(C)c1c[nH]c2cc(CN)ccc12	CC(C)(C)C1=C[N]c2cc(CN)ccc21 + [H]	90.0
amino	CC(C)(C)c1c[nH]c2cc(N)ccc12	CC(C)(C)C1=C[N]c2cc(N)ccc21 + [H]	86.7
methoxycarbonyl	COC(=O)c1ccc2c(C(C)(C)C)c[nH]c2c1	COC(=O)c1ccc2c(c1)[N]C=C2C(C)(C)C + [H]	91.4

substituent	molecule	product	bond dissociation enthalpy (kcal/mol)
cyclopropyl	O=CCOCC1CC1	[CH2]C=O + [O]CC1CC1	76.3
methylsulfonyl	CS(=O)(=O)COCC=O	CS(=O)(=O)C[O] + [CH2]C=O	79.4
ethyl	CCCOCC=O	CCC[O] + [CH2]C=O	76.8
acetyl	CC(=O)COCC=O	CC(=O)C[O] + [CH2]C=O	75.3
acetamido	CC(=O)NCOCC=O	CC(=O)NC[O] + [CH2]C=O	79.0
formyl	O=CCOCC=O	[CH2]C=O + [O]CC=O	76.4
acetoxy	CC(=O)OCOCC=O	CC(=O)OC[O] + [CH2]C=O	76.1
H	COCC=O	C[O] + [CH2]C=O	76.6
dimethylphosphino	CP(C)COCC=O	CP(C)C[O] + [CH2]C=O	68.9
chloro	O=CCOCCl	[CH2]C=O + [O]CCl	76.4
methylthio	CSCOCC=O	CSC[O] + [CH2]C=O	75.7
fluoro	O=CCOCF	[CH2]C=O + [O]CF	74.5
methoxy	COCOCC=O	COC[O] + [CH2]C=O	75.9
vinyl	C=CCOCC=O	C=CC[O] + [CH2]C=O	77.0
nitro	O=CCOC[N+](=O)[O-]	[CH2]C=O + [O]C[N+](=O)[O-]	77.9
benzyl	O=CCOCCc1ccccc1	[CH2]C=O + [O]CCc1ccccc1	76.8
cyano	N#CCOCC=O	N#CC[O] + [CH2]C=O	78.9
amino	NCOCC=O	NC[O] + [CH2]C=O	76.2
methyl	CCOCC=O	CC[O] + [CH2]C=O	76.9
bromo	O=CCOCBr	[CH2]C=O + [O]CBr	76.6

### Proton affinity

substituent	molecule	product	proton affinity (kcal/mol)
methoxy	C#CC1CN(OC)CCO1	C#CC1CN(OC)CC[OH+]1	196.2
cyclopropyl	C#CC1CN(C2CC2)CCO1	C#CC1CN(C2CC2)CC[OH+]1	197.1
amino	C#CC1CN(N)CCO1	C#CC1CN(N)CC[OH+]1	194.2
carboxy	C#CC1CN(C(=O)O)CCO1	C#CC1CN(C(=O)O)CC[OH+]1	190.3
ethynyl	C#CC1CN(C#C)CCO1	C#CC1CN(C#C)CC[OH+]1	191.5
chloro	C#CC1CN(Cl)CCO1	C#CC1CN(Cl)CC[OH+]1	189.5
ethyl	C#CC1CN(CC)CCO1	C#CC1CN(CC)CC[OH+]1	196.9
methoxycarbonyl	C#CC1CN(C(=O)OC)CCO1	C#CC1CN(C(=O)OC)CC[OH+]1	192.7
bromo	C#CC1CN(Br)CCO1	C#CC1CN(Br)CC[OH+]1	189.6
benzyl	C#CC1CN(Cc2ccccc2)CCO1	C#CC1CN(Cc2ccccc2)CC[OH+]1	197.8
methylthio	C#CC1CN(SC)CCO1	C#CC1CN(SC)CC[OH+]1	194.1
trifluoromethyl	C#CC1CN(C(F)(F)F)CCO1	C#CC1CN(C(F)(F)F)CC[OH+]1	187.8
cyano	C#CC1CN(C#N)CCO1	C#CC1CN(C#N)CC[OH+]1	183.1
tert-butyl	C#CC1CN(C(C)(C)C)CCO1	C#CC1CN(C(C)(C)C)CC[OH+]1	198.8
nitro	C#CC1CN([N+](=O)[O-])CCO1	C#CC1CN([N+](=O)[O-])CC[OH+]1	183.7
hydroxy	C#CC1CN(O)CCO1	C#CC1CN(O)CC[OH+]1	194.0
vinyl	C#CC1CN(C=C)CCO1	C#CC1CN(C=C)CC[OH+]1	193.4
mercapto	C#CC1CN(S)CCO1	C#CC1CN(S)CC[OH+]1	192.4
formyl	C#CC1CN(C=O)CCO1	C#CC1CN(C=O)CC[OH+]1	187.7
hydroxymethyl	C#CC1CN(CO)CCO1	C#CC1CN(CO)CC[OH+]1	198.4